Bond lengths and angles (computed, gas phase, atoms numbered as in the SMILES, hydrogens last)

CC(C)CC(=O)OCCC#N:

bond: length (Å)
- C1-C2: 1.522
- C2-C3: 1.523
- C2-C4: 1.532
- C4-C5: 1.501
- C5=O6: 1.206
- C5-O7: 1.351
- O7-C8: 1.429
- C8-C9: 1.523
- C9-C10: 1.462
- C10#N11: 1.156

angle: value (degrees)
- C1-C2-C3: 111.0
- C1-C2-C4: 109.7
- C3-C2-C4: 111.0
- C2-C4-C5: 111.1
- C4-C5-O6: 125.0
- C4-C5-O7: 112.1
- O6-C5-O7: 122.9
- C5-O7-C8: 115.2
- O7-C8-C9: 111.4
- C8-C9-C10: 112.0
- C9-C10-N11: 179.3

C=CC(=O)C(=O)c1ccncc1:

bond: length (Å)
- C1=C2: 1.335
- C2-C3: 1.479
- C3=O4: 1.214
- C3-C5: 1.534
- C5=O6: 1.213
- C5-C7: 1.490
- C7:C8: 1.394
- C8:C9: 1.386
- C9:N10: 1.338
- N10:C11: 1.333
- C11:C12: 1.392
- C12:C7: 1.392

angle: value (degrees)
- C1-C2-C3: 120.0
- C2-C3-O4: 124.1
- C2-C3-C5: 115.7
- O4-C3-C5: 120.1
- C3-C5-O6: 117.6
- C3-C5-C7: 120.4
- O6-C5-C7: 122.0
- C5-C7-C8: 118.0
- C5-C7-C12: 123.6
- C8-C7-C12: 118.3
- C7-C8-C9: 118.7
- C8-C9-N10: 123.6
- C9-N10-C11: 117.1
- N10-C11-C12: 124.0

CO[C@H](O)[C@](Cc1noc(Cl)n1)(NC(C)=O)C(C)=O:

bond: length (Å)
- C1-O2: 1.420
- O2-C3: 1.391
- C3-O4: 1.393
- C3-C5: 1.559
- C5-C6: 1.542
- C6-C7: 1.488
- C7:N8: 1.304
- N8:O9: 1.408
- O9:C10: 1.326
- C10-Cl11: 1.681
- C10:N12: 1.291
- C5-N13: 1.455
- N13-C14: 1.360
- C14-C15: 1.505
- C14=O16: 1.225
- C5-C17: 1.551
- C17-C18: 1.501
- C17=O19: 1.208
- N12:C7: 1.382

angle: value (degrees)
- C1-O2-C3: 112.2
- O2-C3-O4: 108.5
- O2-C3-C5: 108.7
- O4-C3-C5: 112.0
- C3-C5-C6: 109.8
- C3-C5-N13: 110.2
- C3-C5-C17: 110.7
- C6-C5-N13: 107.4
- C6-C5-C17: 108.7
- N13-C5-C17: 110.0
- C5-C6-C7: 112.8
- C6-C7-N8: 121.8
- C6-C7-N12: 123.7
- N8-C7-N12: 114.4

CO[SiH2]C:

bond: length (Å)
- C1-O2: 1.415
- O2-Si3: 1.639
- Si3-C4: 1.848

angle: value (degrees)
- C1-O2-Si3: 121.3
- O2-Si3-C4: 107.5

CO[C@H]1CC[C@H]([N+](=O)[O-])C1=O:

bond: length (Å)
- C1-O2: 1.420
- O2-C3: 1.418
- C3-C4: 1.512
- C4-C5: 1.538
- C5-C6: 1.526
- C6-N7: 1.494
- N7=O8: 1.217
- N7-O9: 1.224
- C6-C10: 1.550
- C10=O11: 1.200
- C10-C3: 1.528

angle: value (degrees)
- C1-O2-C3: 112.9
- O2-C3-C4: 107.9
- O2-C3-C10: 106.4
- C4-C3-C10: 103.3
- C3-C4-C5: 104.1
- C4-C5-C6: 105.5
- C5-C6-N7: 112.2
- C5-C6-C10: 105.0
- N7-C6-C10: 106.6
- C6-N7-O8: 117.8
- C6-N7-O9: 116.6
- O8-N7-O9: 125.6
- C6-C10-O11: 124.8
- C6-C10-C3: 107.5